Reaction energies (computed, isolated molecules, 298.15 K, machine-learned potential, ±3 kJ/mol)

reaction: type | ΔH (kJ/mol)
CN(CF)N=O + ClCl = O=NN(CF)CCl + Cl: chlorination of a saturated carbon | -111
CN(CF)N=O + ClCl = CN(N=O)C(F)Cl + Cl: chlorination of a saturated carbon | -119
C=Cc1cc2cccc(C(=O)OC)c2[nH]1 + O = COC(=O)c1cccc2cc(CCO)[nH]c12: addition of water to the C=C bond | -28
C=Cc1cc2cccc(C(=O)OC)c2[nH]1 + [H][H] = CCc1cc2cccc(C(=O)OC)c2[nH]1: hydrogenation of the C=C bond | -114
C=Cc1cc2cccc(C(=O)OC)c2[nH]1 + Cl = COC(=O)c1cccc2cc(CCCl)[nH]c12: addition of hydrogen chloride to the C=C bond | -48
C=Cc1cc2cccc(C(=O)OC)c2[nH]1 + O = C=Cc1cc2cccc(C(=O)O)c2[nH]1 + CO: hydrolysis of the C(=O)-O bond | 20
C=Cc1cc2cccc(C(=O)OC)c2[nH]1 + O = COC(=O)c1cccc2cc(C(C)O)[nH]c12: addition of water to the C=C bond | -35
C=Cc1cc2cccc(C(=O)OC)c2[nH]1 + ClCl = C=Cc1cc2cccc(C(=O)OCCl)c2[nH]1 + Cl: chlorination of a saturated carbon | -112
C=Cc1cc2cccc(C(=O)OC)c2[nH]1 + O[N+](=O)[O-] = C=Cc1cc2cc([N+](=O)[O-])cc(C(=O)OC)c2[nH]1 + O: nitration of the aromatic ring with nitric acid | -132
C=Cc1cc2cccc(C(=O)OC)c2[nH]1 + C = C=C + COC(=O)c1cccc2cc(C)[nH]c12: exchange of groups with methane | 32
COCOCc1ccc(OC)cc1 + C = COCOC + COc1ccc(C)cc1: exchange of groups with methane | 21
COCOCc1ccc(OC)cc1 + O[N+](=O)[O-] = COCOCc1ccc(OC)c([N+](=O)[O-])c1 + O: nitration of the aromatic ring with nitric acid | -103
COCOCc1ccc(OC)cc1 + ClCl = COCOCc1ccc(OC)cc1Cl + Cl: chlorination of the aromatic ring | -123
COCOCc1ccc(OC)cc1 + O[N+](=O)[O-] = COCOCc1ccc(OC)cc1[N+](=O)[O-] + O: nitration of the aromatic ring with nitric acid | -119
COCOCc1ccc(OC)cc1 + ClCl = COCOCc1ccc(OC)c(Cl)c1 + Cl: chlorination of the aromatic ring | -117
COCOCc1ccc(OC)cc1 + ClCl = COCOC(Cl)c1ccc(OC)cc1 + Cl: chlorination of a saturated carbon | -128
COCOCc1ccc(OC)cc1 + ClCl = COc1ccc(COCOCCl)cc1 + Cl: chlorination of a saturated carbon | -133
O=C(CBr)C[N+](=O)[O-] + N = NCC(=O)C[N+](=O)[O-] + Br: exchange of bromine for amino | 6
O=C(CBr)C[N+](=O)[O-] + [H][H] = O=[N+]([O-])CC(O)CBr: hydrogenation of the C=O bond | -92
O=C(CBr)C[N+](=O)[O-] + Cl = O=C(CCl)C[N+](=O)[O-] + Br: exchange of bromine for chlorine | 10
O=C(CBr)C[N+](=O)[O-] + C = CC[N+](=O)[O-] + O=CCBr: exchange of groups with methane | 15
O=C(CBr)C[N+](=O)[O-] + CO = COC(O)(CBr)C[N+](=O)[O-]: addition of methanol to the carbonyl group | -65
O=C(CBr)C[N+](=O)[O-] + ClCl = O=C(CBr)C(Cl)[N+](=O)[O-] + Cl: chlorination of a saturated carbon | -86
O=C(CBr)C[N+](=O)[O-] + C = CC(=O)CBr + C[N+](=O)[O-]: exchange of groups with methane | -7
O=C(CBr)C[N+](=O)[O-] + 3 [H][H] = NCC(=O)CBr + 2 O: reduction of the nitro group with hydrogen | -454
N#CC1CCN(CO)C1 = N#CC1CCN(C=O)C1 + [H][H]: loss of hydrogen from the alcohol | 10
N#CC1CCN(CO)C1 + ClCl = N#CC1CCN(CO)C1Cl + Cl: chlorination of a saturated carbon | -151
N#CC1CCN(CO)C1 + O = NC(=O)C1CCN(CO)C1: addition of water to the C≡N bond | -80
N#CC1CCN(CO)C1 + ClCl = N#CC1CC(Cl)N(CO)C1 + Cl: chlorination of a saturated carbon | -147
N#CC1CCN(CO)C1 + C = C#N + CC1CCN(CO)C1: exchange of groups with methane | 38
NCc1cc(C=O)cc(-c2ccccc2)c1 + C = CN + Cc1cc(C=O)cc(-c2ccccc2)c1: exchange of groups with methane | 18
NCc1cc(C=O)cc(-c2ccccc2)c1 + ClCl = NC(Cl)c1cc(C=O)cc(-c2ccccc2)c1 + Cl: chlorination of a saturated carbon | -141
NCc1cc(C=O)cc(-c2ccccc2)c1 + O = NCc1cc(-c2ccccc2)cc(C(O)O)c1: hydration of the carbonyl group | -12
NCc1cc(C=O)cc(-c2ccccc2)c1 + OO = NCc1cc(C(=O)O)cc(-c2ccccc2)c1 + O: oxidation of the C(=O)-H group with hydrogen peroxide | -364
NCc1cc(C=O)cc(-c2ccccc2)c1 + O[N+](=O)[O-] = NCc1cc(-c2ccccc2)cc(C=O)c1[N+](=O)[O-] + O: nitration of the aromatic ring with nitric acid | -101
NCc1cc(C=O)cc(-c2ccccc2)c1 + O[N+](=O)[O-] = NCc1cc(C=O)cc(-c2cccc([N+](=O)[O-])c2)c1 + O: nitration of the aromatic ring with nitric acid | -127
NCc1cc(C=O)cc(-c2ccccc2)c1 + ClCl = NCc1cc(C=O)cc(-c2cccc(Cl)c2)c1 + Cl: chlorination of the aromatic ring | -123
NCc1cc(C=O)cc(-c2ccccc2)c1 + NO = NCc1cc(C=NO)cc(-c2ccccc2)c1 + O: oxime formation | -51
CC(=O)COS(C)(=O)=O + CN = CN=C(C)COS(C)(=O)=O + O: imine formation with methylamine | -1
CC(=O)COS(C)(=O)=O + [H][H] = CC(O)COS(C)(=O)=O: hydrogenation of the C=O bond | -72
CC(=O)COS(C)(=O)=O + ClCl = CC(=O)COS(=O)(=O)CCl + Cl: chlorination of a saturated carbon | -88
CC(=O)COS(C)(=O)=O + O = CC(O)(O)COS(C)(=O)=O: hydration of the carbonyl group | -30
CC(=O)COS(C)(=O)=O + CO = COC(C)(O)COS(C)(=O)=O: addition of methanol to the carbonyl group | -48
CC(=O)COS(C)(=O)=O + C = CC(C)=O + COS(C)(=O)=O: exchange of groups with methane | 14
CC(=O)COS(C)(=O)=O + N = CC(=O)CN + CS(=O)(=O)O: exchange of methylsulfonyloxy for amino | -3
CC(=O)COS(C)(=O)=O + ClCl = CC(=O)C(Cl)OS(C)(=O)=O + Cl: chlorination of a saturated carbon | -107